Computed conformers (isolated molecules, atoms numbered as in the SMILES, hydrogens last, from a machine-learned potential, ±0.4 kJ/mol)

C1CN[C@H]2SCNC[C@H]2C1:

| conformer | shape | relative energy (kJ/mol) |
| --- | --- | --- |
| 1 | S5 on C4 equatorial; C8 on C9 axial; N3 on C4 axial; C10 on C9 equatorial | 0.00 |
| 2 | S5 on C4 axial; C8 on C9 equatorial; N3 on C4 equatorial; C10 on C9 axial | 11.00 |
| 3 | differs in other angles | 25.99 |

C1CN[C@H]2SCNC[C@@H]2C1:

| conformer | shape | relative energy (kJ/mol) |
| --- | --- | --- |
| 1 | S5 on C4 equatorial; C8 on C9 equatorial; N3 on C4 equatorial; C10 on C9 equatorial | 0.00 |
| 2 | S5 on C4 equatorial; C8 on C9 equatorial; N3 on C4 equatorial; C10 on C9 equatorial | 3.09 |
| 3 | differs in other angles | 23.42 |

C1CN[C@H]2SCS[C@@H]2C1:

| conformer | shape | relative energy (kJ/mol) |
| --- | --- | --- |
| 1 | S5 on C4 equatorial; S7 on C8 equatorial | 0.00 |
| 2 | differs in other angles | 28.51 |